Computed vibrations of CC(=O)[C@H]1N[C@H](COc2cnc(/C=N\O)[nH]2)O[C@H]2CCCC[C@@H]21, C15H22N4O4 (gas phase, harmonic):

Frequencies (harmonic, cm-1): 23, 29, 37, 48, 63, 83, 93, 99, 106, 116, 148, 165, 184, 203, 236, 264, 294, 303, 324, 331, 380, 382, 388, 410, 416, 445, 460, 481, 514, 547, 554, 565, 570, 594, 632, 680, 689, 704, 716, 760, 776, 803, 826, 835, 836, 858, 866, 890, 904, 918, 924, 948, 972, 992, 1006, 1028, 1034, 1057, 1067, 1072, 1082, 1085, 1104, 1120, 1134, 1140, 1166, 1168, 1180, 1196, 1212, 1220, 1247, 1262, 1280, 1294, 1300, 1304, 1315, 1328, 1330, 1349, 1359, 1364, 1372, 1377, 1378, 1387, 1391, 1397, 1405, 1417, 1440, 1441, 1467, 1475, 1478, 1482, 1490, 1493, 1498, 1499, 1506, 1510, 1620, 1702, 1770, 2956, 3003, 3018, 3021, 3024, 3032, 3038, 3042, 3046, 3054, 3083, 3086, 3093, 3094, 3120, 3126, 3165, 3208, 3270, 3528, 3582, 3846
Zero-point energy: 991 kJ/mol
Entropy at 298.15 K (vibrations below 60 cm^-1 counted as 60): 637.2 J/(mol K)
Rotational constants (GHz): 0.407, 0.166, 0.125